One bond to hydrogen stretched or pressed, computed positions (nm) and forces (kJ/mol/nm, ±9). Atoms in the order of the SMILES, hydrogens last

molecule,bond,relaxed length (nm),length (nm),"force on H, away from its neighbour (kJ/mol/nm)",energy above the relaxed shape (kJ/mol)
Cc1ccc(/C=C\[C@@H]2C[C@H]2OC(F)(F)F)cc1,C8–H25,0.1083,0.0996,3700,14.8
CP(C)[C@@H]1CC[C@@H](CCl)C1,C8–H23,0.1088,0.0957,6205,35.5

# Cc1ccc(/C=C\[C@@H]2C[C@H]2OC(F)(F)F)cc1

atom,x (nm),y (nm),z (nm),Fx (kJ/mol/nm),Fy (kJ/mol/nm),Fz (kJ/mol/nm)
C1,-0.0940,-0.1741,0.3752,-27,-21,-9
C2,-0.0135,-0.1406,0.2529,-8,3,-23
C3,-0.0673,-0.1540,0.1250,21,3,36
C4,0.0078,-0.1249,0.0118,-22,2,-27
C5,0.1396,-0.0803,0.0230,32,8,50
C6,0.2236,-0.0466,-0.0927,17,-12,-15
C7,0.1858,0.0044,-0.2108,63,36,18
C8,0.0491,0.0452,-0.2517,1789,2298,1989
C9,0.0217,0.1905,-0.2851,29,44,24
C10,-0.0350,0.1282,-0.1618,46,47,48
O11,-0.1724,0.0934,-0.1616,-7,-8,-7
C12,-0.2552,0.1904,-0.1201,2,-2,9
F13,-0.3783,0.1423,-0.1212,-8,-8,6
F14,-0.2520,0.2986,-0.1983,4,11,-16
F15,-0.2274,0.2319,0.0039,7,-8,-7
C16,0.1943,-0.0690,0.1515,-26,-10,-37
C17,0.1188,-0.0978,0.2641,5,3,10
H18,-0.0820,-0.0980,0.4521,3,9,2
H19,-0.0618,-0.2692,0.4178,-3,2,2
H20,-0.1999,-0.1823,0.3514,22,5,6
H21,-0.1695,-0.1877,0.1136,-8,-8,-3
H22,-0.0368,-0.1378,-0.0857,6,0,6
H23,0.3298,-0.0637,-0.0786,-12,1,2
H24,0.2633,0.0211,-0.2849,-6,-3,14
H25,-0.0023,-0.0192,-0.3076,-1903,-2396,-2081
H26,0.1020,0.2615,-0.2719,-7,4,8
H27,-0.0469,0.2110,-0.3658,-4,-12,-5
H28,0.0031,0.1555,-0.0645,-11,9,-6
H29,0.2969,-0.0362,0.1624,7,3,5
H30,0.1631,-0.0870,0.3623,2,-1,0

# CP(C)[C@@H]1CC[C@@H](CCl)C1

atom,x (nm),y (nm),z (nm),Fx (kJ/mol/nm),Fy (kJ/mol/nm),Fz (kJ/mol/nm)
C1,0.2660,0.1232,-0.1301,-10,-10,12
P2,0.1959,-0.0396,-0.0817,15,8,6
C3,0.1391,-0.0966,-0.2469,3,7,-2
C4,0.0347,0.0155,-0.0122,15,-1,-14
C5,0.0474,0.0887,0.1218,12,-13,24
C6,-0.0943,0.0817,0.1780,-18,2,-4
C7,-0.1407,-0.0606,0.1440,33,-37,-96
C8,-0.2907,-0.0749,0.1279,2928,-1942,-4851
Cl9,-0.3543,0.0224,-0.0088,-8,6,-34
C10,-0.0593,-0.1024,0.0190,3,-3,24
H11,0.2942,0.1792,-0.0410,0,-2,-1
H12,0.1950,0.1822,-0.1883,-5,6,-6
H13,0.3560,0.1076,-0.1895,5,-1,-10
H14,0.2256,-0.1179,-0.3096,0,4,0
H15,0.0768,-0.0219,-0.2965,5,-4,4
H16,0.0822,-0.1889,-0.2363,-11,-5,-1
H17,-0.0143,0.0823,-0.0838,-6,4,-2
H18,0.1168,0.0348,0.1870,-7,-1,-8
H19,0.0841,0.1907,0.1111,1,6,-1
H20,-0.1573,0.1540,0.1259,2,6,5
H21,-0.0999,0.1027,0.2847,7,4,0
H22,-0.1143,-0.1266,0.2271,5,-8,7
H23,-0.3374,-0.0448,0.2058,-3040,2010,5022
H24,-0.3189,-0.1777,0.1069,61,-35,-78
H25,-0.1243,-0.1245,-0.0655,8,-4,8
H26,-0.0014,-0.1925,0.0406,3,4,-5